Conformers of OB(O)c1cc([C@@H](O)c2cn[nH]n2)ccn1 (computed, gas phase, atoms numbered as in the SMILES, hydrogens last, machine-learned potential, ±0.4 kJ/mol):

conformer	shape	relative energy (kJ/mol)
1	H17-O1-B2-O3 0°; O1-B2-O3-H18 180°; O1-B2-C4-C5 1°; C5-C6-C7-O8 157°; C6-C7-O8-H21 152°; hydrogen bond O3-H···N16 2.22 Å; hydrogen bond O8-H···N13 2.17 Å	0.0
2	H17-O1-B2-O3 180°; O1-B2-O3-H18 0°; O1-B2-C4-C5 -179°; C5-C6-C7-O8 -30°; C6-C7-O8-H21 153°; hydrogen bond O1-H···N16 2.22 Å; hydrogen bond O8-H···N13 2.21 Å	2.9
3	H17-O1-B2-O3 -180°; O1-B2-O3-H18 0°; O1-B2-C4-C5 -180°; C5-C6-C7-O8 -6°; C6-C7-O8-H21 179°; hydrogen bond O1-H···N16 2.21 Å	3.3
4	H17-O1-B2-O3 0°; O1-B2-O3-H18 180°; O1-B2-C4-C5 0°; C5-C6-C7-O8 148°; C6-C7-O8-H21 -57°; hydrogen bond O3-H···N16 2.23 Å	4.6
5	H17-O1-B2-O3 180°; O1-B2-O3-H18 180°; O1-B2-C4-C5 -180°; C5-C6-C7-O8 158°; C6-C7-O8-H21 161°; hydrogen bond O1-H···N16 2.18 Å	15.9